A distorted molecule, calculated positions (Å), relaxed positions (Å), forces (kcal/mol/Å, ±0.2) and work on the way back, half of force times distance (kcal/mol). Atoms in the order of the SMILES, hydrogens last

**OB(O)[C@@H]1CC[C@H](CF)CC1**

| atom | x (Å) | y (Å) | z (Å) | x0 (Å) | y0 (Å) | z0 (Å) | Fx (kcal/mol/Å) | Fy (kcal/mol/Å) | Fz (kcal/mol/Å) | work (kcal/mol) |
| --- | --- | --- | --- | --- | --- | --- | --- | --- | --- | --- |
| O1 | -0.481 | -2.595 | 1.370 | -0.509 | -2.639 | 1.357 | -42.4 | -82.5 | -2.2 | 2.4 |
| B2 | 0.395 | -2.155 | 0.458 | 0.386 | -2.152 | 0.443 | 21.7 | 16.4 | -29.4 | 0.1 |
| O3 | 0.692 | -2.795 | -0.737 | 0.703 | -2.810 | -0.716 | 24.6 | 56.5 | 24.0 | 0.0 |
| C4 | 1.143 | -0.787 | 0.766 | 1.123 | -0.794 | 0.766 | -16.6 | -7.4 | 2.7 | 0.2 |
| C5 | 0.296 | 0.147 | 1.650 | 0.285 | 0.146 | 1.641 | 4.7 | -12.1 | 24.0 | -0.1 |
| C6 | -0.871 | 0.718 | 0.875 | -0.884 | 0.731 | 0.855 | 18.4 | 18.4 | -24.1 | 0.2 |
| C7 | -0.389 | 1.505 | -0.387 | -0.400 | 1.466 | -0.391 | -9.9 | -54.9 | 1.5 | 1.1 |
| C8 | -1.533 | 2.022 | -1.198 | -1.550 | 2.021 | -1.195 | -16.8 | 1.7 | 15.2 | 0.2 |
| F9 | -2.283 | 2.934 | -0.448 | -2.278 | 2.937 | -0.442 | 2.4 | 2.3 | -1.3 | 0.0 |
| C10 | 0.465 | 0.559 | -1.252 | 0.445 | 0.544 | -1.267 | -33.1 | -8.2 | -10.9 | 0.5 |
| C11 | 1.588 | -0.051 | -0.480 | 1.610 | -0.055 | -0.485 | 41.5 | 24.2 | 7.9 | 0.4 |
| H12 | -0.866 | -3.534 | 1.142 | -0.897 | -3.488 | 1.141 | 25.1 | 66.3 | 17.4 | 1.1 |
| H13 | 0.265 | -3.592 | -0.871 | 0.263 | -3.652 | -0.841 | -28.9 | -54.6 | -10.0 | 1.5 |
| H14 | 2.020 | -1.081 | 1.336 | 2.008 | -1.095 | 1.343 | 7.4 | -1.0 | 3.3 | 0.0 |
| H15 | -0.071 | -0.412 | 2.568 | -0.082 | -0.381 | 2.520 | 10.4 | 16.6 | -24.1 | 0.8 |
| H16 | 0.965 | 0.962 | 1.988 | 0.918 | 0.966 | 1.995 | -9.6 | -5.0 | 0.2 | 0.2 |
| H17 | -1.444 | 1.405 | 1.441 | -1.468 | 1.407 | 1.480 | -12.3 | 14.3 | 20.7 | 0.6 |
| H18 | -1.552 | -0.054 | 0.572 | -1.555 | -0.078 | 0.548 | -7.1 | -14.2 | -6.8 | 0.3 |
| H19 | 0.227 | 2.303 | -0.068 | 0.223 | 2.311 | -0.076 | 13.8 | 25.1 | 8.2 | 0.0 |
| H20 | -1.185 | 2.523 | -2.070 | -1.198 | 2.541 | -2.086 | 7.5 | 14.0 | -17.2 | 0.2 |
| H21 | -2.251 | 1.269 | -1.520 | -2.238 | 1.226 | -1.491 | 5.1 | -8.2 | 2.9 | 0.3 |
| H22 | -0.204 | -0.266 | -1.621 | -0.186 | -0.266 | -1.651 | 10.3 | 13.6 | 4.8 | 0.0 |
| H23 | 0.825 | 1.074 | -2.140 | 0.819 | 1.091 | -2.136 | 2.8 | 1.8 | -1.4 | 0.0 |
| H24 | 2.204 | -0.664 | -1.122 | 2.179 | -0.728 | -1.126 | -1.9 | -11.2 | -4.7 | 0.4 |
| H25 | 2.312 | 0.768 | -0.193 | 2.283 | 0.754 | -0.186 | -17.2 | -11.7 | -0.5 | 0.3 |

Sum of the work: 10.7 kcal/mol. Energy above the relaxed shape: 11.0 kcal/mol